Conformers (computed, gas phase, atoms numbered as in the SMILES, hydrogens last, from a machine-learned potential, ±0.1 kcal/mol):

**N[C@H]1CCC=C[C@H]1C=O**

| conformer | shape | relative energy (kcal/mol) |
| --- | --- | --- |
| 1 | H10-N1-C2-C3 -52°; C6-C7-C8-O9 116°; hydrogen bond N1-H···O9 2.26 Å | 0.00 |
| 2 | H10-N1-C2-C3 57°; C6-C7-C8-O9 -12° | 0.10 |
| 3 | H10-N1-C2-C3 173°; C6-C7-C8-O9 141° | 0.44 |
| 4 | H10-N1-C2-C3 54°; C6-C7-C8-O9 143°; hydrogen bond N1-H···O9 2.25 Å | 0.62 |
| 5 | H10-N1-C2-C3 -176°; C6-C7-C8-O9 31° | 2.93 |

**N[C@H]1CCC=C[C@@H]1C=O**

| conformer | shape | relative energy (kcal/mol) |
| --- | --- | --- |
| 1 | H10-N1-C2-C3 53°; C6-C7-C8-O9 -131° | 0.00 |
| 2 | H10-N1-C2-C3 -60°; C6-C7-C8-O9 -127° | 1.44 |
| 3 | H10-N1-C2-C3 65°; C6-C7-C8-O9 13° | 1.48 |
| 4 | H10-N1-C2-C3 50°; C6-C7-C8-O9 -5° | 2.33 |
| 5 | H10-N1-C2-C3 -64°; C6-C7-C8-O9 -2° | 2.39 |

**OB(O)[C@H]1SCC[C@H]1Oc1cccc2ccccc12**

| conformer | shape | relative energy (kcal/mol) |
| --- | --- | --- |
| 1 | H20-O1-B2-O3 177°; O1-B2-O3-H21 -4°; O1-B2-C4-S5 -22°; C7-C8-O9-C10 -75°; C8-O9-C10-C11 4° | 0.00 |
| 2 | H20-O1-B2-O3 -177°; O1-B2-O3-H21 180°; O1-B2-C4-S5 -101°; C7-C8-O9-C10 -73°; C8-O9-C10-C11 -10° | 0.94 |
| 3 | H20-O1-B2-O3 -174°; O1-B2-O3-H21 -176°; O1-B2-C4-S5 -16°; C7-C8-O9-C10 -168°; C8-O9-C10-C11 3° | 0.94 |
| 4 | H20-O1-B2-O3 2°; O1-B2-O3-H21 -4°; O1-B2-C4-S5 -3°; C7-C8-O9-C10 -80°; C8-O9-C10-C11 -2° | 3.73 |
| 5 | H20-O1-B2-O3 -2°; O1-B2-O3-H21 3°; O1-B2-C4-S5 -79°; C7-C8-O9-C10 -75°; C8-O9-C10-C11 -7° | 5.43 |

**NS(=O)(=O)[C@H]1[C@H]2CCC[C@H]2[C@@H](F)[C@H]1[N+](=O)[O-]**

| conformer | shape | relative energy (kcal/mol) |
| --- | --- | --- |
| 1 | H17-N1-S2-O3 -170°; N1-S2-C5-C6 -51°; C11-C13-N14-O15 -88°; hydrogen bond N1-H···O16 2.06 Å | 0.00 |
| 2 | H17-N1-S2-O3 -28°; N1-S2-C5-C6 152°; C11-C13-N14-O15 167°; hydrogen bond N1-H···O15 2.16 Å | 1.12 |
| 3 | H17-N1-S2-O3 25°; N1-S2-C5-C6 -66°; C11-C13-N14-O15 -107°; hydrogen bond N1-H···O16 2.16 Å | 1.65 |
| 4 | H17-N1-S2-O3 -11°; N1-S2-C5-C6 175°; C11-C13-N14-O15 -135° | 2.21 |
| 5 | H17-N1-S2-O3 -9°; N1-S2-C5-C6 177°; C11-C13-N14-O15 -134° | 2.42 |

**NS(=O)(=O)[C@H]1[C@H]2CCC[C@@H]2[C@H](F)[C@@H]1[N+](=O)[O-]**

| conformer | shape | relative energy (kcal/mol) |
| --- | --- | --- |
| 1 | H17-N1-S2-O3 144°; N1-S2-C5-C6 -174°; C11-C13-N14-O15 -112° | 0.00 |
| 2 | H17-N1-S2-O3 -2°; N1-S2-C5-C6 70°; C11-C13-N14-O15 -110° | 0.89 |
| 3 | H17-N1-S2-O3 -12°; N1-S2-C5-C6 -57°; C11-C13-N14-O15 -109° | 2.56 |

**C[C@H](C1CCCCCC1)[C@@]12CCCCCC[C@H]1CNN2**

| conformer | shape | relative energy (kcal/mol) |
| --- | --- | --- |
| 1 | C1-C2-C3-C4 -52°; C1-C2-C10-C11 162° | 0.00 |
| 2 | C1-C2-C3-C4 72°; C1-C2-C10-C11 171° | 1.12 |
| 3 | C1-C2-C3-C4 -55°; C1-C2-C10-C11 -179° | 1.79 |
| 4 | C1-C2-C3-C4 -60°; C1-C2-C10-C11 178° | 1.83 |
| 5 | C1-C2-C3-C4 -52°; C1-C2-C10-C11 41° | 3.84 |